# Computed electron affinities of radicals (gas phase, 298.15 K, ±2 kJ/mol)

radical	anion	electron affinity (kJ/mol)
[NH]CCCc1cccc(Br)c1	[NH-]CCCc1cccc(Br)c1	109.4
[NH]CCCc1cccc(C(F)(F)F)c1	[NH-]CCCc1cccc(C(F)(F)F)c1	119.0
NC(=O)[CH]Cc1cccc(N)c1	NC(=O)[CH-]Cc1cccc(N)c1	159.3
NC(=O)[CH]Cc1cccc(F)c1	NC(=O)[CH-]Cc1cccc(F)c1	173.7
[NH]c1cccc(CCC(N)=O)c1	[NH-]c1cccc(CCC(N)=O)c1	190.9
NC(=O)[CH]Cc1cccc([N+](=O)[O-])c1	NC(=O)[CH-]Cc1cccc([N+](=O)[O-])c1	198.4
NCCCc1cccc(C[O])c1	NCCCc1cccc(C[O-])c1	208.9
NC(=O)c1cccc(C[CH]C(=O)O)c1	NC(=O)c1cccc(C[CH-]C(=O)O)c1	224.9
NC(=O)c1cccc(C[CH]C=O)c1	NC(=O)c1cccc(C[CH-]C=O)c1	236.4
NC(=O)c1cccc(CC[S])c1	NC(=O)c1cccc(CC[S-])c1	250.7
NC(=O)c1cccc(CCC[O])c1	NC(=O)c1cccc(CCC[O-])c1	265.9
[NH]C(=O)CCc1cccc(N)c1	[NH-]C(=O)CCc1cccc(N)c1	288.8
[NH]C(=O)c1cccc(CCc2ccccc2)c1	[NH-]C(=O)c1cccc(CCc2ccccc2)c1	296.4
[NH]C(=O)CCc1cccc(F)c1	[NH-]C(=O)CCc1cccc(F)c1	296.8
[NH]C(=O)c1cccc(CCCO)c1	[NH-]C(=O)c1cccc(CCCO)c1	300.0
[NH]C(=O)c1cccc(CCC(=O)O)c1	[NH-]C(=O)c1cccc(CCC(=O)O)c1	300.6
[NH]C(=O)c1cccc(CCS)c1	[NH-]C(=O)c1cccc(CCS)c1	304.5
[NH]C(=O)c1cccc(CCC=O)c1	[NH-]C(=O)c1cccc(CCC=O)c1	305.0
[NH]C(=O)c1cccc(CCCl)c1	[NH-]C(=O)c1cccc(CCCl)c1	309.7
[NH]C(=O)CCc1cccc([N+](=O)[O-])c1	[NH-]C(=O)CCc1cccc([N+](=O)[O-])c1	319.2
NC(=O)c1cccc(CCC([O])=O)c1	NC(=O)c1cccc(CCC(=O)[O-])c1	374.9